Distorted molecules: calculated positions (Å) and forces (eV/Å, ±0.009); atoms in the order of the SMILES, hydrogens last

CC[C@H]1C(=O)NC(=O)[C@H]1[C@@H]1CO1

Energy above the relaxed shape: 0.393 eV

23
positions, forces
C -1.492 -1.950 -0.847 0.339 0.812 -0.691
C -0.269 -1.822 0.032 -0.321 2.501 0.186
C -0.362 -0.491 0.897 -0.118 -2.918 -0.911
C 0.671 -0.498 1.990 -0.667 1.440 -0.458
O 1.086 -1.393 2.644 0.556 -1.199 0.767
N 1.017 0.844 2.152 1.593 -0.660 2.580
C 0.468 1.670 1.260 0.554 3.286 -1.111
O 0.617 2.899 1.264 -0.531 -1.891 -0.085
C -0.175 0.814 0.178 -1.986 1.671 0.556
C 0.688 0.855 -1.023 0.482 -1.221 0.275
C 0.588 1.896 -1.991 0.203 0.837 -1.148
O 0.017 0.607 -2.271 0.383 -0.009 0.277
H -1.394 -2.852 -1.425 -0.184 -0.321 -0.410
H -1.568 -1.076 -1.547 -0.009 -0.860 0.617
H -2.392 -2.018 -0.255 -0.297 0.014 0.159
H -0.159 -2.644 0.691 0.126 -0.773 0.669
H 0.628 -1.722 -0.565 0.213 -0.270 -0.212
H -1.342 -0.531 1.390 0.174 0.219 0.023
H 1.609 1.157 2.954 -0.828 -0.287 -1.192
H -1.162 1.287 -0.069 0.871 -0.395 0.042
H 1.654 0.367 -0.881 -0.106 -0.063 -0.314
H -0.129 2.687 -1.839 -0.064 0.116 -0.010
H 1.454 2.137 -2.621 -0.384 -0.031 0.391

Bond to hydrogen, length, relaxed length, force on H away from its neighbour:
C1–H13 1.076 1.089 0.473
C1–H14 1.122 1.088 -1.054
C1–H15 1.079 1.090 0.334
C2–H16 1.059 1.089 1.029
C2–H17 1.082 1.091 0.269
C3–H18 1.098 1.096 -0.153
N6–H19 1.045 1.007 -1.470
C9–H20 1.122 1.089 -0.942
C10–H21 1.092 1.087 -0.106
C11–H22 1.078 1.083 0.126
C11–H23 1.098 1.081 -0.534

C=C[C@H](O)[C@H](O)CSC

Energy above the relaxed shape: 8.016 eV

21
positions, forces
C 1.172 -2.558 1.053 -2.278 1.102 1.315
C 0.790 -1.232 1.355 2.337 -6.324 -1.024
C 1.454 -0.159 0.699 -2.751 -3.726 -3.371
O 1.914 0.694 1.500 2.072 7.199 4.572
C 0.559 0.321 -0.334 -3.474 5.261 -3.666
O 1.276 1.643 -0.812 -4.480 0.429 -1.500
C -0.825 0.874 0.363 1.774 -7.602 -7.213
S -1.820 1.762 -0.610 -3.012 2.366 -2.965
C -2.480 0.571 -1.901 18.025 14.159 -6.576
H 0.642 -3.406 1.627 1.008 1.378 -1.082
H 1.823 -2.855 0.202 -0.394 0.524 0.863
H 0.184 -1.046 2.156 -1.583 0.402 1.847
H 2.218 -0.548 0.208 3.646 -2.408 -2.719
H 2.083 1.529 0.992 -0.174 -0.901 0.677
H 0.236 -0.212 -1.388 1.464 0.470 3.159
H 0.404 2.254 -1.278 3.441 -2.613 2.058
H -0.631 1.442 1.047 2.720 6.110 7.830
H -1.345 0.062 0.733 -0.955 -1.904 0.953
H -1.298 0.080 -2.201 -4.061 1.495 -0.529
H -3.069 1.160 -2.428 -1.907 2.360 -3.454
H -2.861 -0.034 -1.539 -11.414 -17.775 10.825

Bond to hydrogen, length, relaxed length, force on H away from its neighbour:
C1–H10 1.153 1.080 -2.015
C1–H11 1.112 1.082 -1.031
C2–H12 1.021 1.083 2.461
C3–H13 0.988 1.095 5.119
O4–H14 0.992 0.963 -1.135
C5–H15 1.224 1.096 -3.310
O6–H16 1.162 0.966 -4.780
C7–H17 0.910 1.090 10.279
C7–H18 1.033 1.090 2.319
C9–H19 1.315 1.087 -4.089
C9–H20 0.986 1.087 4.396
C9–H21 0.801 1.088 23.735